# Isomers, computed (gas phase, 298.15 K, ±0.011 eV)

## C10H17NO3

isomer: relative enthalpy (eV)
CC(=O)C/C=N\OC(=O)CC(C)(C)C: 0.000
CC(=O)C/C=N/OC(=O)CC(C)(C)C: 0.001

## C13H16FNO2

CO/C(Cc1ccc(F)cc1)=N/CCC(C)=O: 0.000
CO/C(Cc1ccc(F)cc1)=N\CCC(C)=O: 0.170

## C14H15NO

CN(C)c1cccc(/C=C/c2ccco2)c1: 0.000
CN(C)c1cccc(/C=C\c2ccco2)c1: 0.153

## C11H17N2O3PS

CP(C)c1csc(N(C/C=N/OC=O)CCO)c1: 0.000
CP(C)c1csc(N(C/C=N\OC=O)CCO)c1: 0.025